**Reaction energies (calculated, gas phase, 298.15 K, from a machine-learned potential, ±0.7 kcal/mol)**

reaction: reaction enthalpy (kcal/mol)
COCC#CCSC + chlorine (ClCl) -> COC(Cl)C#CCSC + hydrogen chloride (Cl): -31.0
COCC#CCSC + hydrogen ([H][H]) -> COCC=CCSC: -42.1
COCC#CC[N+](=O)[O-] + chlorine (ClCl) -> COCC#CC(Cl)[N+](=O)[O-] + hydrogen chloride (Cl): -21.4
COCC#CC[N+](=O)[O-] + 3 hydrogen ([H][H]) -> COCC#CCN + 2 water (O): -106.5
COCC#CCc1ccccc1 + methane (C) -> CC#CCc1ccccc1 + dimethyl ether (COC): 2.7
COCC#CCc1ccccc1 + chlorine (ClCl) -> COC(Cl)C#CCc1ccccc1 + hydrogen chloride (Cl): -31.1
COCCC#Cc1ccco1 + chlorine (ClCl) -> COCC(Cl)C#Cc1ccco1 + hydrogen chloride (Cl): -25.8
COCCC#Cc1ccco1 + chlorine (ClCl) -> COCCC#Cc1occc1Cl + hydrogen chloride (Cl): -26.3